Reaction enthalpies from bond strengths, computed (gas phase, 298.15 K, bond dissociation enthalpies in kJ/mol, machine-learned potential, ±2 kJ/mol)

CC(=O)c1ccc(C(C)C)cn1 + ClCl (chlorine) -> CC(=O)c1ccc(Cl)cn1 + CC(C)Cl; broken C-C in CC(=O)c1ccc(C(C)C)cn1 428.1, Cl-Cl in ClCl (chlorine) 242.0; formed C-Cl in CC(=O)c1ccc(Cl)cn1 404.6, C-Cl in CC(C)Cl 356.8; ΔH 670.1 - 761.4 = -91.3 kJ/mol